**Bond strengths, calculated (isolated molecules, 298.15 K, machine-learned potential, ±0.5 kcal/mol)**

CCC(=O)c1cccc(C)c1

bond: radicals formed | bond dissociation enthalpy (kcal/mol)
- C-C: methyl radical, [CH3] + [CH2]C(=O)c1cccc(C)c1 | 84.9
- C-C: ethyl radical, [CH2]C + Cc1cccc([C]=O)c1 | 83.9
- C-C: CC[C]=O + Cc1c[c]ccc1 | 97.8
- C-C: CCC(=O)c1c[c]ccc1 + methyl radical, [CH3] | 103.4
- C-H: [CH2]CC(=O)c1cccc(C)c1 + hydrogen atom, [H] | 101.7
- C-H: C[CH]C(=O)c1cccc(C)c1 + hydrogen atom, [H] | 91.5
- C-H: CCC(=O)c1[c]ccc(C)c1 + hydrogen atom, [H] | 112.0
- C-H: CCC(=O)c1c[c]cc(C)c1 + hydrogen atom, [H] | 112.7
- C-H: CCC(=O)c1cc[c]c(C)c1 + hydrogen atom, [H] | 112.6
- C-H: [CH2]c1cccc(C(=O)CC)c1 + hydrogen atom, [H] | 89.8
- C-H: CCC(=O)c1[c]c(C)ccc1 + hydrogen atom, [H] | 111.6

CCC(=O)c1cccc(C2CC2)c1

- C-C: methyl radical, [CH3] + [CH2]C(=O)c1cccc(C2CC2)c1 | 84.7
- C-C: ethyl radical, [CH2]C + O=[C]c1cccc(C2CC2)c1 | 84.0
- C-C: CC[C]=O + [c]1cccc(C2CC2)c1 | 98.1
- C-C: CCC(=O)c1c[c]ccc1 + [CH]1CC1 | 113.0
- C-H: [CH2]CC(=O)c1cccc(C2CC2)c1 + hydrogen atom, [H] | 101.9
- C-H: C[CH]C(=O)c1cccc(C2CC2)c1 + hydrogen atom, [H] | 91.5
- C-H: CCC(=O)c1[c]ccc(C2CC2)c1 + hydrogen atom, [H] | 112.1
- C-H: CCC(=O)c1c[c]cc(C2CC2)c1 + hydrogen atom, [H] | 112.7
- C-H: CCC(=O)c1cc[c]c(C2CC2)c1 + hydrogen atom, [H] | 112.4
- C-H: CCC(=O)c1cccc([C]2CC2)c1 + hydrogen atom, [H] | 98.1
- C-H: CCC(=O)c1cccc(C2[CH]C2)c1 + hydrogen atom, [H] | 108.3
- C-H: CCC(=O)c1[c]c(C2CC2)ccc1 + hydrogen atom, [H] | 111.3

CCC(=O)c1cccc(C=O)c1

- C-C: methyl radical, [CH3] + [CH2]C(=O)c1cccc(C=O)c1 | 84.7
- C-C: ethyl radical, [CH2]C + O=[C]c1cccc(C=O)c1 | 85.0
- C-C: CC[C]=O + O=Cc1c[c]ccc1 | 98.0
- C-C: CCC(=O)c1c[c]ccc1 + formyl radical, [CH]=O | 99.0
- C-H: [CH2]CC(=O)c1cccc(C=O)c1 + hydrogen atom, [H] | 101.8
- C-H: C[CH]C(=O)c1cccc(C=O)c1 + hydrogen atom, [H] | 91.3
- C-H: CCC(=O)c1[c]ccc(C=O)c1 + hydrogen atom, [H] | 112.1
- C-H: CCC(=O)c1c[c]cc(C=O)c1 + hydrogen atom, [H] | 113.1
- C-H: CCC(=O)c1cc[c]c(C=O)c1 + hydrogen atom, [H] | 113.5
- C-H: CCC(=O)c1cccc([C]=O)c1 + hydrogen atom, [H] | 91.2
- C-H: CCC(=O)c1[c]c(C=O)ccc1 + hydrogen atom, [H] | 112.7

CCC(=O)c1cccc(CC)c1

- C-C: methyl radical, [CH3] + [CH2]C(=O)c1cccc(CC)c1 | 84.8
- C-C: ethyl radical, [CH2]C + CCc1cccc([C]=O)c1 | 84.0
- C-C: CC[C]=O + CCc1c[c]ccc1 | 97.9
- C-C: CCC(=O)c1c[c]ccc1 + ethyl radical, [CH2]C | 102.4
- C-C: [CH2]c1cccc(C(=O)CC)c1 + methyl radical, [CH3] | 77.8
- C-H: [CH2]CC(=O)c1cccc(CC)c1 + hydrogen atom, [H] | 101.7
- C-H: C[CH]C(=O)c1cccc(CC)c1 + hydrogen atom, [H] | 91.6
- C-H: CCC(=O)c1[c]ccc(CC)c1 + hydrogen atom, [H] | 111.9
- C-H: CCC(=O)c1c[c]cc(CC)c1 + hydrogen atom, [H] | 112.7
- C-H: CCC(=O)c1cc[c]c(CC)c1 + hydrogen atom, [H] | 112.7
- C-H: C[CH]c1cccc(C(=O)CC)c1 + hydrogen atom, [H] | 87.7
- C-H: [CH2]Cc1cccc(C(=O)CC)c1 + hydrogen atom, [H] | 101.9
- C-H: CCC(=O)c1[c]c(CC)ccc1 + hydrogen atom, [H] | 111.6